**Geometry, calculated (gas phase, Å, at the energy minimum)**

17
C4H10N2S
H 1.553 1.743 0.013
S -1.160 -2.530 -0.222
H 1.212 -2.333 -0.518
H 0.085 1.374 1.929
H 0.397 3.068 0.190
H 0.408 2.429 -2.074
C -0.299 1.190 0.925
C -1.158 -0.845 0.223
H 0.119 0.873 -1.716
H -2.141 -0.380 0.112
C 0.495 2.015 -0.072
H 0.792 -2.765 1.148
N -0.129 -0.224 0.629
H 0.674 -3.992 -0.143
H -1.351 1.493 0.884
N -0.054 1.822 -1.411
C 0.559 -2.939 0.102
SMILES: CS/C=N/CCN

20
C5H12NPS
C -1.493 -0.213 -1.097
H -1.787 0.585 -1.786
H 0.325 0.910 -2.304
N -0.288 -0.537 -0.869
C -2.018 -2.177 0.694
H -1.409 -2.837 0.084
H 0.798 2.749 1.321
H 2.940 -0.633 0.448
S -2.864 -0.982 -0.346
H 2.659 0.549 1.725
H -2.793 -2.741 1.206
P 1.731 1.303 -0.376
H -0.169 2.800 -0.149
H -1.386 -1.666 1.415
C 0.369 2.137 0.528
H -0.332 1.427 0.965
H 1.340 -0.532 1.210
H 1.442 -0.431 -2.013
C 2.201 0.045 0.874
C 0.735 0.246 -1.531
SMILES: CS/C=N/CP(C)C

16
C4H8N2OS
H -0.649 -2.109 0.208
C -1.523 0.713 -0.120
C -1.711 -1.980 0.402
O 3.059 0.073 0.837
H -1.975 0.383 -1.055
C 0.763 0.385 0.384
H -2.271 -2.065 -0.527
H -1.948 1.688 0.117
S -2.053 -0.399 1.199
H 0.530 -0.232 1.252
N -0.106 0.910 -0.373
N 2.501 1.396 -0.929
H 3.456 1.599 -1.153
H -2.040 -2.756 1.088
H 1.742 1.792 -1.454
C 2.225 0.601 0.124
SMILES: CSC/N=C/C(N)=O